Vibrations, computed (gas phase, harmonic):

O=C(NCCO)NCc1ccccc1, C10H14N2O2

Vibrational wavenumbers, cm⁻¹: 19, 31, 42, 71, 82, 155, 163, 215, 270, 300, 328, 358, 380, 411, 446, 486, 505, 553, 599, 611, 628, 706, 714, 769, 778, 826, 834, 866, 918, 939, 970, 994, 1011, 1018, 1029, 1050, 1073, 1105, 1112, 1135, 1173, 1191, 1200, 1239, 1245, 1267, 1283, 1316, 1338, 1366, 1385, 1391, 1404, 1474, 1482, 1490, 1490, 1508, 1521, 1532, 1580, 1633, 1654, 1725, 2983, 3058, 3070, 3073, 3116, 3136, 3166, 3181, 3190, 3198, 3207, 3613, 3651, 3662
Zero-point energy: 148.2 kcal/mol
Entropy at 298.15 K (vibrations below 60 cm^-1 counted as 60): 488.3 J/(mol K)
Rotational constants (GHz): 1.776, 0.294, 0.281

C=Cc1cccnc1C#CC, C10H9N

Vibrational wavenumbers, cm⁻¹: 7, 60, 78, 82, 172, 224, 264, 296, 384, 409, 414, 441, 556, 579, 586, 672, 694, 791, 820, 827, 932, 965, 997, 1008, 1021, 1045, 1052, 1058, 1085, 1120, 1193, 1260, 1293, 1314, 1334, 1418, 1442, 1473, 1488, 1490, 1490, 1599, 1629, 1677, 2306, 3049, 3124, 3125, 3153, 3176, 3181, 3192, 3211, 3245
Zero-point energy: 99.4 kcal/mol
Entropy at 298.15 K (vibrations below 60 cm^-1 counted as 60): 430.6 J/(mol K)
Rotational constants (GHz): 1.588, 0.832, 0.550

OC[C@@H]1CC[C@@H]2CSCC[C@@]2(OC(F)(F)F)O1, C10H15F3O3S

Vibrational wavenumbers, cm⁻¹: 34, 66, 89, 102, 124, 148, 164, 184, 196, 234, 252, 268, 322, 332, 354, 372, 415, 439, 449, 476, 498, 530, 547, 576, 614, 644, 695, 699, 706, 767, 785, 803, 819, 864, 879, 910, 938, 966, 988, 1006, 1027, 1047, 1075, 1094, 1106, 1120, 1143, 1147, 1177, 1183, 1193, 1217, 1230, 1248, 1260, 1267, 1281, 1293, 1320, 1326, 1331, 1352, 1374, 1375, 1383, 1395, 1407, 1428, 1438, 1468, 1480, 1488, 1491, 1504, 1509, 2998, 3028, 3044, 3050, 3054, 3062, 3068, 3077, 3095, 3103, 3109, 3112, 3129, 3134, 3822
Zero-point energy: 160.6 kcal/mol
Entropy at 298.15 K (vibrations below 60 cm^-1 counted as 60): 519.7 J/(mol K)
Rotational constants (GHz): 0.583, 0.385, 0.291

OC[C@@H]1CC[C@H]2CSCC[C@]2(OC(F)(F)F)O1, C10H15F3O3S

Vibrational wavenumbers, cm⁻¹: 29, 58, 83, 110, 122, 144, 174, 185, 208, 235, 269, 293, 308, 333, 360, 389, 402, 440, 462, 478, 493, 506, 532, 551, 570, 629, 668, 698, 700, 775, 781, 805, 845, 874, 885, 917, 953, 982, 1001, 1017, 1031, 1066, 1088, 1096, 1114, 1131, 1143, 1150, 1176, 1188, 1199, 1209, 1227, 1238, 1255, 1265, 1282, 1291, 1312, 1318, 1335, 1351, 1372, 1382, 1394, 1405, 1409, 1411, 1450, 1470, 1481, 1486, 1491, 1502, 1507, 3010, 3030, 3039, 3046, 3046, 3056, 3061, 3080, 3086, 3096, 3105, 3111, 3112, 3136, 3822
Zero-point energy: 160.6 kcal/mol
Entropy at 298.15 K (vibrations below 60 cm^-1 counted as 60): 519.9 J/(mol K)
Rotational constants (GHz): 0.556, 0.379, 0.286

CCN[C@@H](c1ccsc1Cl)C(F)(F)OC(=O)[C@@H]1Cc2ccccc21, C17H16ClF2NO2S

Vibrational wavenumbers, cm⁻¹: 14, 20, 40, 48, 53, 65, 69, 74, 78, 116, 130, 134, 179, 182, 216, 230, 259, 263, 272, 286, 323, 344, 360, 388, 404, 427, 451, 471, 479, 511, 530, 556, 576, 615, 641, 659, 681, 704, 712, 730, 742, 747, 768, 806, 828, 832, 849, 855, 878, 886, 907, 908, 938, 954, 958, 985, 1002, 1018, 1018, 1054, 1072, 1102, 1112, 1118, 1125, 1152, 1153, 1169, 1172, 1186, 1203, 1214, 1221, 1233, 1243, 1258, 1286, 1297, 1301, 1310, 1336, 1368, 1371, 1403, 1408, 1428, 1462, 1473, 1491, 1494, 1499, 1506, 1511, 1529, 1585, 1642, 1649, 1842, 2974, 3037, 3061, 3073, 3080, 3112, 3123, 3133, 3133, 3178, 3189, 3200, 3205, 3213, 3253, 3502
Zero-point energy: 189.6 kcal/mol
Entropy at 298.15 K (vibrations below 60 cm^-1 counted as 60): 664.5 J/(mol K)
Rotational constants (GHz): 0.267, 0.173, 0.150